## Computed geometry and vibrations (gas phase, Å, at the energy minimum)

### O=C(Nc1cccs1)c1nc[nH]n1, C7H6N4OS

Harmonic vibrations (cm^-1): 48, 53, 94, 94, 192, 208, 308, 325, 333, 498, 501, 569, 584, 594, 611, 672, 685, 697, 711, 760, 804, 806, 863, 872, 893, 905, 994, 1000, 1068, 1098, 1109, 1159, 1206, 1258, 1285, 1308, 1353, 1382, 1467, 1483, 1496, 1533, 1569, 1613, 1759, 3209, 3226, 3254, 3274, 3593, 3669
Zero-point energy: 353.2 kJ/mol
Entropy at 298.15 K (vibrations below 60 cm^-1 counted as 60): 434.2 J/(mol K)
Rotational constants (GHz): 2.527, 0.354, 0.310

19
C7H6N4OS
O -0.941 1.868 0.175
C 0.008 1.117 0.074
N -0.093 -0.234 -0.019
C -1.292 -0.940 -0.007
C -1.401 -2.302 -0.095
C -2.754 -2.730 -0.055
C -3.626 -1.688 0.060
S -2.829 -0.168 0.123
C 1.424 1.576 0.040
N 2.471 0.708 -0.080
C 3.514 1.510 -0.068
N 3.103 2.783 0.054
N 1.761 2.850 0.124
H 0.768 -0.753 -0.098
H -0.549 -2.959 -0.183
H -3.059 -3.763 -0.110
H -4.701 -1.724 0.113
H 4.547 1.222 -0.141
H 3.648 3.626 0.093

### O=C(Nc1ccn(/C=C/c2nn[nH]n2)c1)Nc1ncsn1, C10H9N9OS

Harmonic vibrations (cm^-1): 16, 32, 38, 53, 65, 84, 98, 105, 121, 124, 228, 251, 279, 285, 332, 350, 376, 394, 423, 496, 508, 560, 569, 596, 613, 621, 650, 657, 692, 726, 738, 747, 763, 765, 769, 779, 824, 840, 847, 854, 864, 882, 889, 972, 991, 1017, 1027, 1033, 1068, 1069, 1093, 1137, 1189, 1212, 1229, 1237, 1254, 1283, 1300, 1309, 1331, 1365, 1386, 1411, 1424, 1446, 1493, 1527, 1534, 1558, 1580, 1632, 1640, 1723, 1773, 3204, 3218, 3236, 3250, 3273, 3324, 3521, 3642, 3667
Zero-point energy: 559.2 kJ/mol
Entropy at 298.15 K (vibrations below 60 cm^-1 counted as 60): 576.3 J/(mol K)
Rotational constants (GHz): 1.149, 0.082, 0.076

30
C10H9N9OS
O -1.249 -0.312 -2.113
C -2.128 -0.510 -1.297
N -1.970 -0.491 0.046
C -0.752 -0.219 0.672
C -0.594 -0.201 2.090
C 0.714 0.103 2.334
N 1.357 0.269 1.130
C 2.701 0.586 1.019
C 3.371 0.736 -0.131
C 4.778 1.080 -0.126
N 5.522 1.283 0.996
N 6.728 1.574 0.592
N 6.682 1.539 -0.724
N 5.497 1.238 -1.234
C 0.458 0.071 0.098
N -3.426 -0.786 -1.749
C -4.584 -1.004 -1.057
N -5.717 -1.215 -1.802
C -6.706 -1.399 -0.972
S -6.234 -1.311 0.661
N -4.661 -1.020 0.258
H -2.783 -0.666 0.620
H -1.356 -0.389 2.827
H 1.251 0.218 3.259
H 3.204 0.713 1.967
H 2.903 0.614 -1.096
H 7.489 1.728 -1.293
H 0.731 0.150 -0.934
H -3.507 -0.791 -2.752
H -7.720 -1.587 -1.288

### O=C(Nc1ccn[nH]1)[C@@H]1CC[C@@H]2CCCC[C@@H]2CCO1, C15H23N3O2

Harmonic vibrations (cm^-1): 21, 43, 58, 72, 95, 123, 138, 164, 187, 192, 245, 275, 296, 302, 322, 343, 354, 369, 395, 414, 449, 490, 511, 523, 562, 589, 604, 614, 638, 679, 700, 722, 738, 766, 802, 815, 842, 853, 870, 888, 894, 920, 926, 933, 960, 980, 985, 1027, 1032, 1041, 1053, 1056, 1063, 1074, 1085, 1110, 1112, 1119, 1141, 1146, 1158, 1168, 1210, 1239, 1242, 1246, 1253, 1266, 1286, 1295, 1307, 1311, 1314, 1330, 1333, 1360, 1365, 1373, 1376, 1382, 1386, 1388, 1394, 1402, 1418, 1421, 1429, 1439, 1475, 1486, 1491, 1496, 1499, 1506, 1509, 1513, 1518, 1556, 1654, 1733, 2976, 3002, 3011, 3015, 3017, 3018, 3026, 3030, 3034, 3037, 3061, 3065, 3068, 3075, 3078, 3086, 3091, 3105, 3117, 3254, 3273, 3616, 3640
Zero-point energy: 992.5 kJ/mol
Entropy at 298.15 K (vibrations below 60 cm^-1 counted as 60): 559.0 J/(mol K)
Rotational constants (GHz): 1.111, 0.135, 0.125

43
C15H23N3O2
O -0.337 2.992 1.456
C -1.082 2.056 1.206
N -2.426 2.098 1.352
C -3.143 3.205 1.787
C -4.502 3.369 1.948
C -4.624 4.695 2.407
N -3.448 5.299 2.522
N -2.554 4.366 2.137
C -0.522 0.728 0.708
C 0.356 0.960 -0.530
C 1.689 0.206 -0.543
C 1.705 -1.248 -0.062
C 3.149 -1.771 -0.030
C 3.725 -2.007 -1.423
C 2.840 -2.957 -2.224
C 1.396 -2.469 -2.255
C 0.844 -2.250 -0.847
C -0.661 -1.970 -0.905
C -1.328 -1.534 0.400
O -1.615 -0.142 0.476
H -2.925 1.257 1.111
H -5.276 2.647 1.758
H -5.523 5.232 2.657
H -1.563 4.538 2.118
H 0.084 0.347 1.539
H -0.251 0.721 -1.402
H 0.584 2.023 -0.584
H 2.382 0.751 0.104
H 2.105 0.276 -1.549
H 1.353 -1.252 0.974
H 3.163 -2.719 0.518
H 3.778 -1.074 0.528
H 4.734 -2.413 -1.339
H 3.816 -1.058 -1.956
H 2.867 -3.947 -1.758
H 3.225 -3.073 -3.238
H 1.331 -1.533 -2.819
H 0.766 -3.191 -2.782
H 0.959 -3.202 -0.311
H -0.891 -1.227 -1.669
H -1.142 -2.892 -1.239
H -2.305 -2.005 0.490
H -0.734 -1.834 1.270